## Reaction energies, computed (gas phase, 298.15 K, from a machine-learned potential, ±3 kJ/mol)

reaction,type,reaction enthalpy (kJ/mol)
C#CC1CCC(F)CC1 + chlorine (ClCl) ⇌ C#CC1CCC(F)C(Cl)C1 + hydrogen chloride (Cl),chlorination of a saturated carbon,-120.7
C#CC1CCC(F)CC1 + hydrogen ([H][H]) ⇌ C=CC1CCC(F)CC1,hydrogenation of the C#C bond to C=C,-166.9
C#CC1CCC(F)CC1 + chlorine (ClCl) ⇌ C#CC1(Cl)CCC(F)CC1 + hydrogen chloride (Cl),chlorination of a saturated carbon,-123.6
C#CC1CCC(F)CC1 + methane (C) ⇌ acetylene (C#C) + CC1CCC(F)CC1,exchange of groups with methane,28.3
C#CC1CCC(N(C)C)CC1 + hydrogen ([H][H]) ⇌ C=CC1CCC(N(C)C)CC1,hydrogenation of the C#C bond to C=C,-167.5
C#CC1CCC(N(C)C)CC1 + chlorine (ClCl) ⇌ C#CC1CCC(N(C)C)C(Cl)C1 + hydrogen chloride (Cl),chlorination of a saturated carbon,-127.9
C#CC1CCC(N(C)C)CC1 + chlorine (ClCl) ⇌ C#CC1(Cl)CCC(N(C)C)CC1 + hydrogen chloride (Cl),chlorination of a saturated carbon,-124.2
C#CC1CCC(N(C)C)CC1 + methane (C) ⇌ acetylene (C#C) + CC1CCC(N(C)C)CC1,exchange of groups with methane,28.4